# Computed proton affinity by substituent (isolated molecules, 298.15 K, ±0.6 kcal/mol)

substituent: molecule | product | proton affinity (kcal/mol)
cyano: N#Cc1cccc(C(=O)OCC=O)c1 | N#Cc1cccc(C(=O)[OH+]CC=O)c1 | 178.5
nitro: O=CCOC(=O)c1cccc([N+](=O)[O-])c1 | O=CC[OH+]C(=O)c1cccc([N+](=O)[O-])c1 | 178.6
methylsulfonyl: CS(=O)(=O)c1cccc(C(=O)OCC=O)c1 | CS(=O)(=O)c1cccc(C(=O)[OH+]CC=O)c1 | 180.4
trifluoromethyl: O=CCOC(=O)c1cccc(C(F)(F)F)c1 | O=CC[OH+]C(=O)c1cccc(C(F)(F)F)c1 | 181.2
fluoro: O=CCOC(=O)c1cccc(F)c1 | O=CC[OH+]C(=O)c1cccc(F)c1 | 183.1
formyl: O=CCOC(=O)c1cccc(C=O)c1 | O=CC[OH+]C(=O)c1cccc(C=O)c1 | 183.3
chloro: O=CCOC(=O)c1cccc(Cl)c1 | O=CC[OH+]C(=O)c1cccc(Cl)c1 | 183.3
bromo: O=CCOC(=O)c1cccc(Br)c1 | O=CC[OH+]C(=O)c1cccc(Br)c1 | 183.5
carboxy: O=CCOC(=O)c1cccc(C(=O)O)c1 | O=CC[OH+]C(=O)c1cccc(C(=O)O)c1 | 183.6
carbamoyl: NC(=O)c1cccc(C(=O)OCC=O)c1 | NC(=O)c1cccc(C(=O)[OH+]CC=O)c1 | 184.4
ethynyl: C#Cc1cccc(C(=O)OCC=O)c1 | C#Cc1cccc(C(=O)[OH+]CC=O)c1 | 185.4
acetyl: CC(=O)c1cccc(C(=O)OCC=O)c1 | CC(=O)c1cccc(C(=O)[OH+]CC=O)c1 | 185.5
mercapto: O=CCOC(=O)c1cccc(S)c1 | O=CC[OH+]C(=O)c1cccc(S)c1 | 185.8
methoxycarbonyl: COC(=O)c1cccc(C(=O)OCC=O)c1 | COC(=O)c1cccc(C(=O)[OH+]CC=O)c1 | 186.4
hydroxy: O=CCOC(=O)c1cccc(O)c1 | O=CC[OH+]C(=O)c1cccc(O)c1 | 187.0
methylthio: CSc1cccc(C(=O)OCC=O)c1 | CSc1cccc(C(=O)[OH+]CC=O)c1 | 187.6
methyl: Cc1cccc(C(=O)OCC=O)c1 | Cc1cccc(C(=O)[OH+]CC=O)c1 | 188.3
acetoxy: CC(=O)Oc1cccc(C(=O)OCC=O)c1 | CC(=O)Oc1cccc(C(=O)[OH+]CC=O)c1 | 188.3
ethyl: CCc1cccc(C(=O)OCC=O)c1 | CCc1cccc(C(=O)[OH+]CC=O)c1 | 188.4
phenyl: O=CCOC(=O)c1cccc(-c2ccccc2)c1 | O=CC[OH+]C(=O)c1cccc(-c2ccccc2)c1 | 188.5
tert-butyl: CC(C)(C)c1cccc(C(=O)OCC=O)c1 | CC(C)(C)c1cccc(C(=O)[OH+]CC=O)c1 | 189.7
hydroxymethyl: O=CCOC(=O)c1cccc(CO)c1 | O=CC[OH+]C(=O)c1cccc(CO)c1 | 190.0
acetamido: CC(=O)Nc1cccc(C(=O)OCC=O)c1 | CC(=O)Nc1cccc(C(=O)[OH+]CC=O)c1 | 191.1